# Computed reaction thermochemistry (isolated molecules, 298.15 K, machine-learned potential, ±3 kJ/mol)

| reaction | type | ΔH (kJ/mol) | Gibbs energy of reaction (kJ/mol) | log10 K |
| --- | --- | --- | --- | --- |
| CCCc1cccs1 + ClCl ⇌ ClCCCc1cccs1 + Cl | chlorination of a saturated carbon | -124.0 | -120.4 | 21.1 |
| CCCc1cccs1 + ClCl ⇌ CCCc1sccc1Cl + Cl | chlorination of the aromatic ring | -120.5 | -117.9 | 20.7 |
| CCCc1cccs1 + C ⇌ CC + CCc1cccs1 | exchange of groups with methane | 13.2 | 8.9 | -1.6 |
| CCCc1cccs1 + ClCl ⇌ CCCc1ccc(Cl)s1 + Cl | chlorination of the aromatic ring | -107.0 | -105.5 | 18.5 |
| CN(C)CCCC(N)=O + ClCl ⇌ CN(CCl)CCCC(N)=O + Cl | chlorination of a saturated carbon | -139.4 | -138.2 | 24.2 |
| CN(C)CCCC(N)=O + O ⇌ CN(C)CCCC(=O)O + N | hydrolysis of the C(=O)-N bond | 6.4 | 6.7 | -1.2 |
| CN(C)CCCC(N)=O + C ⇌ CCCC(N)=O + CN(C)C | exchange of groups with methane | 25.0 | 11.6 | -2.0 |
| CN(C)CCCC(N)=O + C ⇌ CCC(N)=O + CCN(C)C | exchange of groups with methane | 22.6 | 5.4 | -0.9 |
| CN(C)CCCC=O + ClCl ⇌ CN(C)CCC(Cl)C=O + Cl | chlorination of a saturated carbon | -120.7 | -118.9 | 20.8 |
| CN(C)CCCC=O + O ⇌ CN(C)CCCC(O)O | hydration of the carbonyl group | -34.6 | 15.6 | -2.7 |
| CN(C)CCCC=O + C ⇌ CCCC=O + CN(C)C | exchange of groups with methane | 18.4 | 11.4 | -2.0 |
| CN(C)CCCC=O + C ⇌ C=O + CCCCN(C)C | exchange of groups with methane | 49.8 | 43.7 | -7.6 |
| CN(C)CCCCN + C ⇌ CCCCN(C)C + CN | exchange of groups with methane | 19.9 | 9.5 | -1.7 |
| CN(C)CCCCN + C ⇌ CCCCN + CN(C)C | exchange of groups with methane | 16.2 | 7.9 | -1.4 |
| CN(C)CCCCN + ClCl ⇌ CN(C)CCC(Cl)CN + Cl | chlorination of a saturated carbon | -137.9 | -135.5 | 23.7 |
| CN(C)CCCCN + ClCl ⇌ CN(C)CC(Cl)CCN + Cl | chlorination of a saturated carbon | -135.6 | -133.8 | 23.4 |
| CN(C)CCCCO + ClCl ⇌ CN(CCl)CCCCO + Cl | chlorination of a saturated carbon | -133.8 | -131.4 | 23.0 |
| CN(C)CCCCO + ClCl ⇌ CN(C)CCCC(O)Cl + Cl | chlorination of a saturated carbon | -149.8 | -144.1 | 25.3 |
| CN(C)CCCCO + C ⇌ CCCCN(C)C + CO | exchange of groups with methane | 39.1 | 26.1 | -4.6 |
| CN(C)CCCCO ⇌ CN(C)CCCC=O + [H][H] | loss of hydrogen from the alcohol | 79.8 | 40.1 | -7.0 |
| CN(C)CCCN(C)C + ClCl ⇌ CN(C)CCC(Cl)N(C)C + Cl | chlorination of a saturated carbon | -156.7 | -155.5 | 27.2 |
| CN(C)CCCN(C)C + C ⇌ CCCN(C)C + CN(C)C | exchange of groups with methane | 16.1 | 8.0 | -1.4 |
| CN(C)CCCN(C)C + ClCl ⇌ CN(C)CCCN(C)CCl + Cl | chlorination of a saturated carbon | -146.7 | -144.7 | 25.3 |
| CN(C)CCCN(C)C + C ⇌ 2 CCN(C)C | exchange of groups with methane | 12.8 | 1.5 | -0.3 |
| CN(C)CCCOO + [H][H] ⇌ CN(C)CCCO + O | reduction of the hydroperoxide with hydrogen | -310.9 | -321.9 | 56.4 |
| CN(C)CCCOO + ClCl ⇌ CN(CCl)CCCOO + Cl | chlorination of a saturated carbon | -129.2 | -132.6 | 23.2 |
| CN(C)CCCOO + C ⇌ CCCN(C)C + COO | exchange of groups with methane | 41.9 | 26.8 | -4.7 |
| CN(C)CCCOO + C ⇌ CCCOO + CN(C)C | exchange of groups with methane | 33.1 | 20.7 | -3.6 |
| COC(=O)CCCCN + ClCl ⇌ NCCCCC(=O)OCCl + Cl | chlorination of a saturated carbon | -115.4 | -114.4 | 20.0 |
| COC(=O)CCCCN + ClCl ⇌ COC(=O)CC(Cl)CCN + Cl | chlorination of a saturated carbon | -129.9 | -123.9 | 21.7 |
| COC(=O)CCCCN + O ⇌ CO + NCCCCC(=O)O | hydrolysis of the C(=O)-O bond | 19.2 | 19.9 | -3.5 |
| COC(=O)CCCCN + C ⇌ CCCC(=O)OC + CCN | exchange of groups with methane | 11.3 | 2.6 | -0.5 |
| COC(=O)CCCCO + O ⇌ CO + O=C(O)CCCCO | hydrolysis of the C(=O)-O bond | 12.2 | 7.9 | -1.4 |
| COC(=O)CCCCO + C ⇌ CCCCC(=O)OC + CO | exchange of groups with methane | 23.3 | 10.9 | -1.9 |
| COC(=O)CCCCO ⇌ C=CCCC(=O)OC + O | loss of water | 35.2 | -15.0 | 2.6 |
| COC(=O)CCCCO + ClCl ⇌ COC(=O)CC(Cl)CCO + Cl | chlorination of a saturated carbon | -129.0 | -130.4 | 22.8 |
| COC(=O)CCCSC + ClCl ⇌ COC(=O)CCC(Cl)SC + Cl | chlorination of a saturated carbon | -125.8 | -125.7 | 22.0 |
| COC(=O)CCCSC + O ⇌ CO + CSCCCC(=O)O | hydrolysis of the C(=O)-O bond | 21.9 | 16.2 | -2.8 |
| COC(=O)CCCSC + C ⇌ CCCC(=O)OC + CSC | exchange of groups with methane | 18.4 | 6.9 | -1.2 |
| COC(=O)CCCSC + C ⇌ CCCCSC + COC=O | exchange of groups with methane | 46.2 | 31.7 | -5.5 |
| COCCCCC=O + C ⇌ C=O + CCCCCOC | exchange of groups with methane | 50.3 | 39.1 | -6.8 |
| COCCCCC=O + ClCl ⇌ COCCCC(Cl)C=O + Cl | chlorination of a saturated carbon | -119.9 | -117.5 | 20.6 |
| COCCCCC=O + NO ⇌ COCCCCC=NO + O | oxime formation | -49.4 | -47.3 | 8.3 |
| COCCCCC=O + O ⇌ COCCCCC(O)O | hydration of the carbonyl group | -29.7 | 17.4 | -3.1 |
| COCCCCCCO + C ⇌ CCCCCO + CCOC | exchange of groups with methane | 12.1 | -2.8 | 0.5 |
| COCCCCCCO ⇌ C=CCCCCOC + O | loss of water | 34.6 | -17.1 | 3.0 |
| COCCCCCCO + C ⇌ CCCCCCO + COC | exchange of groups with methane | 24.8 | 11.4 | -2.0 |
| COCCCCCCO + ClCl ⇌ OCCCCCCOCCl + Cl | chlorination of a saturated carbon | -133.5 | -134.5 | 23.6 |